**Electron affinities of radicals (calculated, gas phase, 298.15 K, ±0.6 kcal/mol)**

| radical | anion | electron affinity (kcal/mol) |
| --- | --- | --- |
| CCOC(=S)[CH]C(N)=O | CCOC(=S)[CH-]C(N)=O | 68.1 |
| CCOC(=S)CC([NH])=O | CCOC(=S)CC([NH-])=O | 72.6 |
| C[N]C1CCC(C(=O)O)(S(=O)(=O)Nc2cncnc2)CC1 | C[N-]C1CCC(C(=O)O)(S(=O)(=O)Nc2cncnc2)CC1 | 34.9 |
| CNC1CCC(C([O])=O)(S(=O)(=O)Nc2cncnc2)CC1 | CNC1CCC(C(=O)[O-])(S(=O)(=O)Nc2cncnc2)CC1 | 108.9 |
| CNC1CCC(C(=O)O)(S(=O)(=O)[N]c2cncnc2)CC1 | CNC1CCC(C(=O)O)(S(=O)(=O)[N-]c2cncnc2)CC1 | 92.7 |
| N#C[CH]N=CC=CCO | N#C[CH-]N=CC=CCO | 51.3 |
| N#CCN=CC=CC[O] | N#CCN=CC=CC[O-] | 62.7 |
| c1ccc(CC2CCCC(C3CC3)[N]2)cc1 | c1ccc(CC2CCCC(C3CC3)[N-]2)cc1 | 28.6 |